Computed geometry (isolated molecules, Å, at the energy minimum)

24
C9H14O
H 0.560 -2.065 1.973
H 1.319 2.076 -2.296
C -0.792 1.074 -1.206
H -0.419 2.122 1.348
C -0.366 -0.357 -0.897
C 0.914 0.450 1.092
C 0.321 -1.982 0.911
C -0.124 -0.551 0.596
C 0.491 1.884 0.792
O 1.470 1.971 -1.355
H 0.560 -0.584 -1.432
H 1.070 0.326 2.166
H 1.869 0.246 0.600
C -1.548 -3.781 0.290
H 1.240 -2.200 0.361
H -2.296 -4.493 0.044
H -1.124 -1.059 -1.247
C -0.690 -2.982 0.573
H -1.067 -0.368 1.125
C 0.215 2.093 -0.686
H -0.179 3.103 -0.838
H -1.760 1.280 -0.742
H -0.925 1.210 -2.282
H 1.263 2.586 1.110

Structure: C#CC[C@@H]1CC[C@H](O)CC1